Computed enthalpies of isomers (isolated molecules, 298.15 K, from a machine-learned potential, ±0.4 kcal/mol):

**C7H10O**

{"isomer": "C#CCO/C=C/CC", "delta_h_relative_to_the_lowest_isomer_listed_kcal_per_mol": 4.8}
{"isomer": "CC#CCO/C=C/C", "delta_h_relative_to_the_lowest_isomer_listed_kcal_per_mol": 0.0}

**C11H12N6O3**

{"isomer": "O=C(N[C@@H](C/C=N/O)Oc1nn[nH]n1)c1ccccc1", "delta_h_relative_to_the_lowest_isomer_listed_kcal_per_mol": 0.2}
{"isomer": "O=C(N[C@@H](C/C=N\\O)Oc1nn[nH]n1)c1ccccc1", "delta_h_relative_to_the_lowest_isomer_listed_kcal_per_mol": 0.0}

**C5H9N2OP**

{"isomer": "CP(C)[C@@H](CC#N)N=O", "delta_h_relative_to_the_lowest_isomer_listed_kcal_per_mol": 66.5}
{"isomer": "CP(C)/C(CC#N)=N/O", "delta_h_relative_to_the_lowest_isomer_listed_kcal_per_mol": 51.3}
{"isomer": "CP(C)CC(=O)C=[N+]=[N-]", "delta_h_relative_to_the_lowest_isomer_listed_kcal_per_mol": 40.6}
{"isomer": "CP(C)c1cc(O)n[nH]1", "delta_h_relative_to_the_lowest_isomer_listed_kcal_per_mol": 18.5}
{"isomer": "CC(=O)N[P@@H]CCC#N", "delta_h_relative_to_the_lowest_isomer_listed_kcal_per_mol": 0.0}